Isomers of C8H10N2O2, computed (gas phase, 298.15 K, ±0.5 kcal/mol)

isomer: enthalpy above the lowest of these (kcal/mol)
COC(=O)c1cc(C2CC2)[nH]n1: 18.0
C=CCc1cc(CC(=O)O)[nH]n1: 0.0
OCCc1ccnc([C@H]2CO2)n1: 22.2